## Isomers (calculated, gas phase, 298.15 K, machine-learned potential, ±0.2 kcal/mol)

### C10H9ClN2O3

isomer	enthalpy above the lowest of these (kcal/mol)
NC(=O)CC(=O)O/N=C/c1ccc(Cl)cc1	0.0
NC(=O)CC(=O)O/N=C\c1ccc(Cl)cc1	2.8

### C11H11ClO3

isomer	enthalpy above the lowest of these (kcal/mol)
O=C(O)[C@@H](Cc1ccc(Cl)cc1)[C@@H]1CO1	0.8
O=C(O)[C@@H](Cc1ccc(Cl)cc1)[C@H]1CO1	0.0

### C9H18O2Si

isomer	enthalpy above the lowest of these (kcal/mol)
CC[C@@H]1COC(=O)[C@H]1[Si](C)(C)C	0.0
CC[C@@H]1COC(=O)[C@@H]1[Si](C)(C)C	2.1